**Calculated bonds broken and formed (isolated molecules, 298.15 K, bond dissociation enthalpies in kJ/mol, machine-learned potential, ±2 kJ/mol)**

FCc1ccnc(C(F)F)n1 + ClCl (chlorine) → Cl (hydrogen chloride) + FCc1ccnc(C(F)(F)Cl)n1
Broken: H-C in FCc1ccnc(C(F)F)n1 396.0, Cl-Cl in ClCl (chlorine) 242.0
Formed: H-Cl in Cl (hydrogen chloride) 431.1, C-Cl in FCc1ccnc(C(F)(F)Cl)n1 323.5
ΔH = 638.0 - 754.6 = -116.6 kJ/mol

O=CCNS(=O)(=O)CC(=O)O + CCl (chloromethane) → CCS(=O)(=O)NCC=O + O=C(O)Cl
Broken: C-C in O=CCNS(=O)(=O)CC(=O)O 387.2, C-Cl in CCl (chloromethane) 349.7
Formed: C-C in CCS(=O)(=O)NCC=O 388.6, C-Cl in O=C(O)Cl 352.0
ΔH = 736.9 - 740.6 = -3.7 kJ/mol